Relaxed molecules, calculated positions (Å). Atoms in no particular order

{"atoms": ["C", "C", "H", "C", "O", "C", "C", "C", "H", "H", "C", "C", "C", "H", "H", "C", "H", "C", "H", "H", "H", "O", "C", "C", "C", "H", "H", "H", "H", "H"],
 "positions": [[-0.125, -2.566, 0.621], [0.457, -1.538, -0.124], [2.303, 1.327, 0.474], [1.004, 2.973, 0.544], [-1.859, -3.214, 2.202], [-1.216, -2.291, 1.439], [-1.2, 4.189, -0.232], [-1.72, -0.989, 1.508], [-1.419, -4.952, 1.158], [-1.984, -5.113, 2.835], [1.38, 1.762, 0.111], [-0.193, 3.625, 0.126], [-1.135, 0.018, 0.767], [0.28, -3.562, 0.548], [-2.085, 4.685, -0.544], [0.586, 0.898, -0.825], [-0.203, 1.487, -1.299], [1.51, 2.464, -3.006], [-2.57, -0.797, 2.147], [1.905, 2.959, -3.878], [-1.529, 1.025, 0.829], [1.435, 0.348, -1.825], [-0.039, -0.245, -0.061], [-1.357, -4.535, 2.164], [1.823, 1.181, -2.825], [1.297, -1.756, -0.764], [2.457, 0.646, -3.519], [1.625, 3.506, 1.251], [-0.322, -4.573, 2.51], [0.892, 3.035, -2.332]]}

Bonds of each atom but hydrogen, with their lengths:
C1: C2 1.397, C6 1.391, H14 1.078
C2: C1 1.397, C23 1.386, H26 1.078
C4: C11 1.340, C12 1.426, H28 1.081
O5: C6 1.359, C24 1.414
C6: C1 1.391, O5 1.359, C8 1.398
C7: C12 1.208, H15 1.061
C8: C6 1.398, C13 1.380, H19 1.081
C11: H3 1.083, C4 1.340, C16 1.501
C12: C4 1.426, C7 1.208
C13: C8 1.380, H21 1.083, C23 1.399
C16: C11 1.501, H17 1.093, O22 1.422, C23 1.510
C18: H20 1.078, C25 1.333, H30 1.078
O22: C16 1.422, C25 1.358
C23: C2 1.386, C13 1.399, C16 1.510
C24: O5 1.414, H9 1.091, H10 1.085, H29 1.092
C25: C18 1.333, O22 1.358, H27 1.082

Double bonds: C4=C11, C18=C25
Triple bond: C7#C12
Aromatic bonds: C1:C2, C1:C6, C2:C23, C6:C8, C8:C13, C13:C23

SMILES: C#C/C=C\[C@@H](OC=C)c1ccc(OC)cc1

Atoms in the order of the SMILES: C7, C12, C4, C11, C16, O22, C25, C18, C23, C2, C1, C6, O5, C24, C8, C13

{"atoms": ["C", "N", "C", "F", "C", "H", "C", "C", "H", "C", "C", "C", "H", "H", "H", "H", "N", "H", "C", "C", "H", "H", "C"],
 "positions": [[-1.247, -0.056, -0.286], [4.188, 0.25, 1.352], [-3.072, 0.151, -1.871], [-0.89, 0.637, -2.535], [0.665, -0.815, 1.09], [3.049, 1.745, -0.52], [-3.397, -0.593, 0.363], [-3.938, -0.279, -0.876], [-4.033, -0.945, 1.166], [2.87, 0.154, 0.91], [0.178, 0.033, 0.091], [2.385, 1.017, -0.074], [-4.997, -0.375, -1.059], [4.551, -0.592, 1.766], [4.828, 0.637, 0.68], [0.718, 1.633, -1.244], [-2.102, -0.489, 0.653], [2.348, -1.434, 2.259], [1.989, -0.763, 1.49], [-1.733, 0.253, -1.56], [-3.407, 0.395, -2.868], [-0.013, -1.518, 1.55], [1.061, 0.951, -0.482]]}

Bonds of each atom but hydrogen, with their lengths:
C1: C11 1.477, N17 1.342, C20 1.398
N2: C10 1.393, H14 1.006, H15 1.005
C3: C8 1.387, C20 1.378, H21 1.080
F4: C20 1.345
C5: C11 1.398, C19 1.384, H22 1.080
C7: C8 1.388, H9 1.083, N17 1.331
C8: C3 1.387, C7 1.388, H13 1.079
C10: N2 1.393, C12 1.396, C19 1.398
C11: C1 1.477, C5 1.398, C23 1.397
C12: H6 1.082, C10 1.396, C23 1.387
N17: C1 1.342, C7 1.331
C19: C5 1.384, C10 1.398, H18 1.082
C20: C1 1.398, C3 1.378, F4 1.345
C23: C11 1.397, C12 1.387, H16 1.079

Aromatic bonds: C1:N17, C1:C20, C3:C8, C3:C20, C5:C11, C5:C19, C7:C8, C7:N17, C10:C12, C10:C19, C11:C23, C12:C23

SMILES: Nc1ccc(-c2ncccc2F)cc1

Atoms in the order of the SMILES: N2, C10, C12, C23, C11, C1, N17, C7, C8, C3, C20, F4, C5, C19

{"atoms": ["O", "C", "H", "H", "C", "C", "H", "C", "C", "C", "H", "H", "C", "O", "C", "H"],
 "positions": [[-0.271, -1.475, 2.374], [-0.4, -1.223, -1.78], [-0.14, 0.076, -3.47], [-0.585, -2.26, 0.095], [0.215, 1.103, -1.622], [-0.364, -1.327, -0.4], [-0.653, -2.085, -2.38], [-0.02, -0.405, 1.851], [0.31, 0.712, 2.846], [-0.036, -0.214, 0.382], [0.44, 2.046, -2.098], [0.508, 1.867, 0.362], [0.254, 1.007, -0.235], [0.607, 1.85, 2.585], [-0.111, -0.005, -2.393], [0.246, 0.336, 3.881]]}

Bonds of each atom but hydrogen, with their lengths:
O1: C8 1.217
C2: C6 1.384, H7 1.080, C15 1.394
C5: H11 1.080, C13 1.391, C15 1.389
C6: C2 1.384, H4 1.079, C10 1.399
C8: O1 1.217, C9 1.532, C10 1.481
C9: C8 1.532, O14 1.205, H16 1.103
C10: C6 1.399, C8 1.481, C13 1.398
C13: C5 1.391, C10 1.398, H12 1.077
O14: C9 1.205
C15: C2 1.394, H3 1.080, C5 1.389

Double bonds: O1=C8, C9=O14
Aromatic bonds: C2:C6, C2:C15, C5:C13, C5:C15, C6:C10, C10:C13

SMILES: O=CC(=O)c1ccccc1

Atoms in the order of the SMILES: O14, C9, C8, O1, C10, C13, C5, C15, C2, C6

{"atoms": ["C", "H", "H", "H", "C", "H", "B", "C", "F", "H", "C", "C", "C", "C", "C", "C", "C", "C", "F", "C", "H", "H", "H", "H", "C", "N", "F", "H", "H"],
 "positions": [[-3.062, 0.601, -1.334], [3.79, -0.561, -1.918], [1.179, -1.41, 2.822], [0.585, -2.072, 1.293], [-2.4, -0.623, -1.252], [5.361, 0.492, 1.722], [0.091, 0.097, 1.62], [2.29, -0.795, 1.11], [-4.772, 1.929, -2.271], [0.327, 1.035, 2.321], [3.36, -0.275, 1.835], [3.651, -0.487, -0.847], [-1.712, 1.466, 0.446], [-4.146, 0.755, -2.362], [2.451, -0.886, -0.272], [4.519, 0.097, 1.168], [-1.026, 0.249, 0.557], [-1.396, -0.791, -0.313], [-5.074, -0.203, -2.237], [0.992, -1.184, 1.773], [-1.444, 2.28, 1.106], [3.295, -0.168, 2.91], [1.655, -1.268, -0.898], [-0.893, -1.747, -0.253], [-2.724, 1.65, -0.489], [4.684, -0.001, -0.154], [-3.656, 0.658, -3.604], [-3.246, 2.592, -0.561], [-2.676, -1.431, -1.916]]}

Bonds of each atom but hydrogen, with their lengths:
C1: C5 1.394, C14 1.502, C25 1.389
C5: C1 1.394, C18 1.385, H29 1.082
B7: H10 1.195, C17 1.549, C20 1.574
C8: C11 1.393, C15 1.394, C20 1.509
F9: C14 1.334
C11: C8 1.393, C16 1.388, H22 1.082
C12: H2 1.083, C15 1.389, N26 1.335
C13: C17 1.401, H21 1.082, C25 1.390
C14: C1 1.502, F9 1.334, F19 1.340, F27 1.339
C15: C8 1.394, C12 1.389, H23 1.082
C16: H6 1.083, C11 1.388, N26 1.336
C17: B7 1.549, C13 1.401, C18 1.405
C18: C5 1.385, C17 1.405, H24 1.082
F19: C14 1.340
C20: H3 1.089, H4 1.088, B7 1.574, C8 1.509
C25: C1 1.389, C13 1.390, H28 1.079
N26: C12 1.335, C16 1.336
F27: C14 1.339

Aromatic bonds: C1:C5, C1:C25, C5:C18, C8:C11, C8:C15, C11:C16, C12:C15, C12:N26, C13:C17, C13:C25, C16:N26, C17:C18

SMILES: FC(F)(F)c1ccc(BCc2ccncc2)cc1

Atoms in the order of the SMILES: F19, C14, F9, F27, C1, C25, C13, C17, B7, C20, C8, C15, C12, N26, C16, C11, C18, C5

{"atoms": ["P", "C", "H", "C", "H", "C", "H", "H", "H", "O", "H", "H", "H", "H", "H", "C", "H", "H", "C", "C", "H", "H", "O", "C", "C", "C", "H"],
 "positions": [[1.547, -1.537, 2.042], [-0.699, 1.346, -0.013], [0.787, 1.223, 1.583], [-2.868, 2.212, -1.57], [-2.377, 3.028, -1.062], [0.419, -2.834, 2.697], [1.428, 2.445, -2.558], [-0.097, -3.366, 1.895], [-2.988, 0.151, -2.027], [-1.425, 0.428, -0.803], [-1.379, 1.967, 0.578], [1.127, 0.769, -2.005], [-0.319, -2.376, 3.352], [-0.132, 1.645, -2.863], [0.997, -3.55, 3.282], [-2.475, 0.94, -1.498], [1.794, -3.121, 0.17], [-3.733, 2.439, -2.171], [0.163, 2.293, -0.86], [2.467, -2.57, 0.829], [3.116, -1.936, 0.227], [-0.182, -1.334, 0.202], [0.422, 3.395, -0.434], [0.225, 0.596, 0.9], [0.691, 1.756, -2.158], [0.394, -0.728, 0.896], [3.092, -3.281, 1.368]]}

Bonds of each atom but hydrogen, with their lengths:
P1: C6 1.839, C20 1.840, C26 1.816
C2: O10 1.412, H11 1.094, C19 1.535, C24 1.500
C4: H5 1.079, C16 1.333, H18 1.077
C6: P1 1.839, H8 1.092, H13 1.088, H15 1.090
O10: C2 1.412, C16 1.359
C16: C4 1.333, H9 1.080, O10 1.359
C19: C2 1.535, O23 1.210, C25 1.501
C20: P1 1.840, H17 1.091, H21 1.089, H27 1.089
O23: C19 1.210
C24: C2 1.500, H3 1.084, C26 1.335
C25: H7 1.085, H12 1.090, H14 1.089, C19 1.501
C26: P1 1.816, H22 1.087, C24 1.335

Double bonds: C4=C16, C19=O23, C24=C26

SMILES: C=CO[C@@H](/C=C/P(C)C)C(C)=O

Atoms in the order of the SMILES: C4, C16, O10, C2, C24, C26, P1, C20, C6, C19, C25, O23

{"atoms": ["H", "O", "C", "H", "O", "H", "H", "C", "H", "H", "N", "C", "C", "C", "H", "O", "H", "C", "N", "H", "C", "H", "H", "C", "N"],
 "positions": [[-3.006, 1.344, 0.712], [-2.036, -1.546, 1.368], [1.136, -1.301, 1.107], [1.45, -1.026, -1.674], [-0.758, 0.079, 0.478], [-0.413, -1.762, -0.389], [1.713, -2.167, 0.774], [-2.715, 0.756, 1.58], [3.145, 0.183, -0.653], [1.541, 0.689, 1.828], [-1.433, 0.69, -3.357], [2.176, 0.447, -0.233], [0.159, -0.929, 0.007], [1.052, -0.238, -1.031], [0.627, -1.57, 2.03], [0.421, 1.869, -2.041], [-2.161, 1.412, 2.25], [0.261, 0.682, -1.922], [-0.735, -0.053, -2.635], [-3.591, 0.362, 2.082], [-1.834, -0.379, 1.152], [2.078, 1.527, -0.296], [2.993, -0.287, 1.676], [2.034, -0.065, 1.215], [-2.107, 1.286, -4.029]]}

Bonds of each atom but hydrogen, with their lengths:
O2: C21 1.204
C3: H7 1.093, C13 1.518, H15 1.088, C24 1.532
O5: C13 1.442, C21 1.350
C8: H1 1.088, H17 1.089, H20 1.084, C21 1.499
N11: N19 1.249, N25 1.123
C12: H9 1.089, C14 1.539, H22 1.086, C24 1.542
C13: C3 1.518, O5 1.442, H6 1.085, C14 1.534
C14: H4 1.092, C12 1.539, C13 1.534, C18 1.505
O16: C18 1.204
C18: C14 1.505, O16 1.204, N19 1.428
N19: N11 1.249, C18 1.428
C21: O2 1.204, O5 1.350, C8 1.499
C24: C3 1.532, H10 1.090, C12 1.542, H23 1.087
N25: N11 1.123

Double bonds: O2=C21, N11=N19, N11=N25, O16=C18

SMILES: CC(=O)O[C@@H]1CCC[C@@H]1C(=O)N=[N+]=[N-]

Atoms in the order of the SMILES: C8, C21, O2, O5, C13, C3, C24, C12, C14, C18, O16, N19, N11, N25